## Conformers, calculated (isolated molecules, atoms numbered as in the SMILES, hydrogens last, from a machine-learned potential, ±0.1 kcal/mol)

### CO[C@@H]1NCNc2ccccc21

conformer  shape             ΔE (kcal/mol)
1          C1-O2-C3-N4 -68°  0.00
2          C1-O2-C3-N4 -71°  1.81
3          C1-O2-C3-N4 59°   2.17
4          C1-O2-C3-N4 -70°  2.89
5          C1-O2-C3-N4 66°   4.19

### CC[C@@]1(S(C)(=O)=O)C[C@@]2(S(N)(=O)=O)[C@@H](S(C)(=O)=O)CC[C@]2(C)N1

conformer  shape                                                                                                                                                                ΔE (kcal/mol)
1          C1-C2-C3-S4 75°; C2-C3-S4-C5 -110°; C8-C9-S10-N11 45°; C9-S10-N11-H34 -92°; C9-C14-S15-C16 -109°; hydrogen bond N11-H···O6 1.95 Å                                    0.00
2          C1-C2-C3-S4 -78°; C2-C3-S4-C5 -106°; C8-C9-S10-N11 45°; C9-S10-N11-H34 -93°; C9-C14-S15-C16 -86°; hydrogen bond N11-H···O7 1.95 Å                                    0.62
3          C1-C2-C3-S4 -77°; C2-C3-S4-C5 -108°; C8-C9-S10-N11 44°; C9-S10-N11-H34 143°; C9-C14-S15-C16 -114°; hydrogen bond N11-H···O7 1.95 Å                                   0.64
4          C1-C2-C3-S4 -96°; C2-C3-S4-C5 -67°; C8-C9-S10-N11 -82°; C9-S10-N11-H34 92°; C9-C14-S15-C16 -87°; hydrogen bond N11-H···O6 1.85 Å                                     3.20
5          C1-C2-C3-S4 -63°; C2-C3-S4-C5 -47°; C8-C9-S10-N11 22°; C9-S10-N11-H34 133°; C9-C14-S15-C16 -131°; hydrogen bond N11-H···O6 2.01 Å; hydrogen bond N23-H···O13 2.13 Å  3.52

### CC[C@@]1(S(C)(=O)=O)C[C@]2(S(N)(=O)=O)[C@@H](S(C)(=O)=O)CC[C@@]2(C)N1

conformer  shape                                                                                                                                                                  ΔE (kcal/mol)
1          C1-C2-C3-S4 -80°; C2-C3-S4-C5 -85°; C8-C9-S10-N11 -36°; C9-S10-N11-H34 155°; C9-C14-S15-C16 116°; hydrogen bond N11-H···O17 2.02 Å; hydrogen bond N23-H···O13 2.16 Å   0.00
2          C1-C2-C3-S4 72°; C2-C3-S4-C5 25°; C8-C9-S10-N11 -37°; C9-S10-N11-H34 160°; C9-C14-S15-C16 114°; hydrogen bond N11-H···O18 1.98 Å; hydrogen bond N23-H···O6 2.21 Å      1.25
3          C1-C2-C3-S4 -59°; C2-C3-S4-C5 -50°; C8-C9-S10-N11 -33°; C9-S10-N11-H34 154°; C9-C14-S15-C16 -121°; hydrogen bond N11-H···O17 2.06 Å; hydrogen bond N23-H···O12 2.18 Å  1.84
4          C1-C2-C3-S4 65°; C2-C3-S4-C5 41°; C8-C9-S10-N11 -36°; C9-S10-N11-H34 159°; C9-C14-S15-C16 116°; hydrogen bond N11-H···O18 2.01 Å; hydrogen bond N23-H···O12 2.19 Å     2.09
5          C1-C2-C3-S4 76°; C2-C3-S4-C5 18°; C8-C9-S10-N11 -63°; C9-S10-N11-H34 -97°; C9-C14-S15-C16 -58°; hydrogen bond N11-H···O18 1.99 Å; hydrogen bond N23-H···O6 2.24 Å      2.96

### C#Cc1ccc2ccc(OC)cc2n1

conformer  shape               ΔE (kcal/mol)
1          C8-C9-O10-C11 180°  0.00
2          C8-C9-O10-C11 0°    2.37

### O=S(=O)(c1ccnnc1)N(C[C@@H]1CCCCNCC1)c1nc[nH]n1

conformer  shape                                                                                                     ΔE (kcal/mol)
1          O1-S2-C4-C5 163°; O1-S2-N10-C11 -129°; S2-N10-C11-C12 102°; N10-C11-C12-C13 -55°; S2-N10-C20-N21 9°       0.00
2          O1-S2-C4-C5 30°; O1-S2-N10-C11 -7°; S2-N10-C11-C12 106°; N10-C11-C12-C13 -69°; S2-N10-C20-N21 5°          0.77
3          O1-S2-C4-C5 169°; O1-S2-N10-C11 15°; S2-N10-C11-C12 74°; N10-C11-C12-C13 -171°; S2-N10-C20-N21 137°       0.93
4          O1-S2-C4-C5 146°; O1-S2-N10-C11 -153°; S2-N10-C11-C12 -133°; N10-C11-C12-C13 -179°; S2-N10-C20-N21 -128°  1.37
5          O1-S2-C4-C5 153°; O1-S2-N10-C11 -180°; S2-N10-C11-C12 135°; N10-C11-C12-C13 73°; S2-N10-C20-N21 90°       2.52

### C[S@@](=O)C[C@@H]1CO1

conformer  shape                                ΔE (kcal/mol)
1          C1-S2-C4-C5 -60°; S2-C4-C5-C6 159°   0.00
2          C1-S2-C4-C5 -175°; S2-C4-C5-C6 -87°  1.28
3          C1-S2-C4-C5 -58°; S2-C4-C5-C6 -74°   1.60
4          C1-S2-C4-C5 84°; S2-C4-C5-C6 36°     1.84
5          C1-S2-C4-C5 63°; S2-C4-C5-C6 136°    2.27